# Calculated enthalpies of isomers (isolated molecules, 298.15 K)

## C9H12N6O3S (±0.3 kcal/mol)

isomer: enthalpy above the lowest of these (kcal/mol)
COc1c(O)nsc1/C=N\c1oc(CN)nc1NN: 5.0
COc1c(O)nsc1/C=N/c1oc(CN)nc1NN: 0.0

## C11H17ClO2S (±0.2 kcal/mol)

CC(=O)[C@@H]1SC[C@H]2OCCC[C@@]2(Cl)[C@H]1C: 3.1
CC(=O)[C@@H]1SC[C@@H]2OCCC[C@]2(Cl)[C@H]1C: 0.0
CC(=O)[C@@H]1SC[C@@H]2OCCC[C@@]2(Cl)[C@H]1C: 2.5
CC(=O)[C@@H]1SC[C@@H]2OCCC[C@@]2(Cl)[C@@H]1C: 1.6

## C9H16O2S (±0.2 kcal/mol)

CS/C=C/C(=O)OCC(C)(C)C: 0.0
CS/C=C\C(=O)OCC(C)(C)C: 0.2

## C6H6F2N2O (±0.5 kcal/mol)

OCc1ccnc(C(F)F)n1: 0.0
O/N=C\c1ccc(C(F)F)[nH]1: 28.5
FC(F)c1cc([C@@H]2CO2)[nH]n1: 32.4

## C6H7NO2 (±0.19 kcal/mol)

C#C[C@@H]1CC[C@H]1[N+](=O)[O-]: 0.0
C#C[C@@H]1CC[C@@H]1[N+](=O)[O-]: 1.5

## C5H7NO (±0.3 kcal/mol)

C=C/C=C/C(N)=O: 0.0
C#CCNCC=O: 48.1
N/C=C/C=C/C=O: 13.4
Cc1cc(C)on1: 16.2